**Computed reaction enthalpies from bond strengths (isolated molecules, 298.15 K, bond dissociation enthalpies in kJ/mol, from a machine-learned potential, ±2 kJ/mol)**

OCC=C(O)CC1CO1 + hydrogen, [H][H] -> ethylene oxide, C1CO1 + CC(O)=CCO: ΔH -26 kJ/mol
  broken: C-C in OCC=C(O)CC1CO1 349, H-H in hydrogen, [H][H] 435
  formed: C-H in ethylene oxide, C1CO1 435, C-H in CC(O)=CCO 375